**Calculated reaction energies (isolated molecules, 298.15 K, machine-learned potential, ±0.03 eV)**

reaction                                                       type                            ΔH (eV)
CC(=O)CC(O)C(N)=O + water, O ⇌ CC(=O)CC(O)C(=O)O + ammonia, N  hydrolysis of the C(=O)-N bond  0.174
CC(=O)CC(O)C(N)=O + hydrogen, [H][H] ⇌ CC(O)CC(O)C(N)=O        hydrogenation of the C=O bond   -0.587